Reaction thermochemistry, computed (gas phase, 298.15 K, ±0.02 to 0.05 eV)

reaction: reaction enthalpy (eV) | ΔG (eV) | log10 K
Clc1cnc(Cl)nc1 + hydrogen bromide, Br → Clc1cnc(Br)nc1 + hydrogen chloride, Cl: -0.007 | -0.008 | 0.1
Clc1cnc(Br)nc1Cl + hydrogen chloride, Cl → Clc1cnc(Br)nc1 + chlorine, ClCl: 1.235 | 1.228 | -20.8
O=[N+]([O-])c1ccc(-c2ccco2)c(CCl)n1 + water, O → ClCc1ncccc1-c1ccco1 + nitric acid, O[N+](=O)[O-]: 1.230 | 1.168 | -19.7
ClC(Cl)c1ncccc1-c1ccco1 + hydrogen chloride, Cl → ClCc1ncccc1-c1ccco1 + chlorine, ClCl: 0.970 | 0.954 | -16.1
O=C(Cc1ccncc1)OCC(Br)CBr → C=CCOC(=O)Cc1ccncc1 + bromine, BrBr: 1.327 | 0.768 | -13.0
O=C(Cc1ccncc1)OCCCO → C=CCOC(=O)Cc1ccncc1 + water, O: 0.442 | -0.048 | 0.8
C#CC1CCN(C(=O)OC)C(=O)C1 + water, O → C#CC1CCN(C(=O)O)C(=O)C1 + methanol, CO: -0.142 | -0.161 | 2.7
C#CC1CC(=O)N(C(=O)O)C(Cl)C1 + hydrogen chloride, Cl → C#CC1CCN(C(=O)O)C(=O)C1 + chlorine, ClCl: 1.277 | 1.245 | -21.0
C#Cc1ccc(Cl)o1 + hydrogen bromide, Br → C#Cc1ccc(Br)o1 + hydrogen chloride, Cl: -0.031 | -0.031 | 0.5
C=Cc1ccc(Br)o1 → C#Cc1ccc(Br)o1 + hydrogen, [H][H]: 1.937 | 1.547 | -26.2
CNC1(NN)C(Cl)C(S(=O)(=O)C[N+](=O)[O-])CC1(O)NN + hydrogen chloride, Cl → CNC1(NN)CC(S(=O)(=O)C[N+](=O)[O-])CC1(O)NN + chlorine, ClCl: 0.918 | 0.881 | -14.9
NNC1(O)CC(S(=O)(=O)C[N+](=O)[O-])CC1(NN)NCCl + hydrogen chloride, Cl → CNC1(NN)CC(S(=O)(=O)C[N+](=O)[O-])CC1(O)NN + chlorine, ClCl: 1.034 | 1.026 | -17.3
CCC(O)(C[N+](=O)[O-])OC → CCC(=O)C[N+](=O)[O-] + methanol, CO: 0.540 | -0.071 | 1.2
CCC(=O)CN + 2 water, O → CCC(=O)C[N+](=O)[O-] + 3 hydrogen, [H][H]: 4.654 | 4.526 | -76.5